# Bond dissociation enthalpies of O=CC=CC(O)CCl, computed (gas phase, 298.15 K, ±0.5 kcal/mol)

bond	radicals formed	bond dissociation enthalpy (kcal/mol)
C-C	O=CC=C[CH]O + [CH2]Cl	58.4
C-H	O=CC=C[C](O)CCl + hydrogen atom, [H]	69.3
C-O	O=CC=C[CH]CCl + hydroxyl radical, [OH]	80.2
C-Cl	[CH2]C(O)C=CC=O + chlorine atom, [Cl]	85.9
C-H	O=[C]C=CC(O)CCl + hydrogen atom, [H]	90.4
C-C	[CH]=CC=O + O[CH]CCl	97.3
C-C	formyl radical, [CH]=O + [CH]=CC(O)CCl	97.5
C-H	O=CC=CC(O)[CH]Cl + hydrogen atom, [H]	99.5
O-H	[O]C(C=CC=O)CCl + hydrogen atom, [H]	109.2
C-H	O=CC=[C]C(O)CCl + hydrogen atom, [H]	109.8
C-H	O=C[C]=CC(O)CCl + hydrogen atom, [H]	110.4